Reaction thermochemistry (calculated, gas phase, 298.15 K, ±3 kJ/mol)

reaction	type	heat of reaction (kJ/mol)
2-(2-furyl)pyridine (c1ccc(-c2ccco2)nc1) + chlorine (ClCl) → Clc1cccnc1-c1ccco1 + hydrogen chloride (Cl)	chlorination of the aromatic ring	-101.3
2-(2-thienyl)pyridine (c1ccc(-c2cccs2)nc1) + nitric acid (O[N+](=O)[O-]) → O=[N+]([O-])c1ccsc1-c1ccccn1 + water (O)	nitration of the aromatic ring with nitric acid	-103.7